# Computed bond dissociation enthalpies of C#Cc1csc(F)n1 (isolated molecules, 298.15 K, ±1.9 kJ/mol)

{"bond": "C-C", "radicals_formed": "[C]#C + Fc1n[c]cs1", "bond_dissociation_enthalpy_kj_per_mol": 587.5}
{"bond": "C-F", "radicals_formed": "C#Cc1cs[c]n1 + [F]", "bond_dissociation_enthalpy_kj_per_mol": 514.0}
{"bond": "C-H", "radicals_formed": "[C]#Cc1csc(F)n1 + [H]", "bond_dissociation_enthalpy_kj_per_mol": 548.3}
{"bond": "C-H", "radicals_formed": "C#Cc1[c]sc(F)n1 + [H]", "bond_dissociation_enthalpy_kj_per_mol": 500.1}